**Computed geometry (gas phase, Å, at the energy minimum)**

27
C6H13BN4O3
H -1.7843 1.5308 -0.1432
O -0.2098 -2.2141 -0.3031
H 0.9406 0.0895 2.7944
C -1.0874 0.7238 0.0958
H -2.1230 0.0906 2.4926
C 0.0407 0.6913 -0.9532
H -0.0394 1.9036 1.5456
H -2.1899 1.7134 2.4470
B -0.5537 0.5389 -2.4308
C 2.6298 -0.8443 1.1441
O -1.3497 1.5152 -2.9567
C 1.1513 -0.2997 -0.6023
C 0.4655 -0.1377 1.8435
N 0.8894 -1.6679 -1.0439
H 0.5266 1.6737 -0.9064
H 2.0481 -0.0318 -1.1662
O -0.3361 -0.5378 -3.2185
C -0.5493 0.9374 1.5066
N 1.5187 -0.1744 0.8157
N -1.5596 0.9301 2.5557
H 1.6837 -2.2441 -0.7766
H -0.7948 -2.5457 -0.9899
H 0.2271 -1.1745 -2.7507
H -1.4649 2.2682 -2.3789
H -0.0342 -1.1066 1.9231
N 3.6115 -1.4212 1.3797
H -1.6570 -0.2069 0.0768
SMILES: N#CN1C[C@H](N)C[C@H](B(O)O)[C@@H]1NO

27
C6H13BN4O3
H -0.4969 -1.5656 0.3418
H -0.2705 2.6328 1.6572
N -3.5238 0.5807 0.9338
H 2.5026 -3.3517 1.1444
B 1.5479 -1.6712 1.0912
H -2.3609 -0.3764 -2.3595
C -0.8415 1.3684 -1.0539
C -2.4182 0.7934 0.6467
C 0.3633 -0.8923 0.3715
N 1.0045 1.2298 1.4207
C -0.4393 0.1136 -1.8181
N -1.5763 -0.7913 -1.8755
O 1.7596 -2.9550 0.6842
H -0.0268 2.0946 -1.0971
N -1.1453 1.1070 0.3598
H -0.0868 0.4394 -2.8056
O 2.3477 -1.1301 2.0419
H 1.6017 0.0647 -1.1578
H 2.1241 -0.1951 2.1761
H 0.9714 -1.5030 -1.6042
C -0.1107 0.3547 1.1117
H -1.3342 -1.6449 -2.3603
O 0.5469 2.3781 2.1130
H -1.7186 1.8392 -1.4950
H 1.4336 1.5652 0.5621
C 0.7154 -0.5743 -1.0922
H -0.5688 0.0894 2.0634
SMILES: N#CN1C[C@H](N)C[C@@H](B(O)O)[C@H]1NO

18
C6H8N4
N 0.0947 -0.4738 2.2495
H -1.8591 -1.2803 0.4176
H 1.3498 0.5417 -1.7181
N 1.2137 1.6376 0.8764
N -0.4580 -1.4493 -1.1874
C 0.3945 0.8075 -1.2629
C 1.2906 1.4621 2.2001
H -1.6781 0.2684 -1.5015
N 0.7663 0.4703 2.9090
H 0.1840 1.8455 -1.5191
H -0.5295 -2.4147 0.6714
H -0.6432 -0.2079 -2.8525
H 1.8318 2.2063 2.7669
H -1.0063 -2.1487 -1.6669
C 0.5435 0.6998 0.2242
C -0.7897 -1.4552 0.2294
C -0.0160 -0.3770 0.9320
C -0.6889 -0.1323 -1.7683
SMILES: c1nnc2c(n1)CCNC2

27
C11H13NOS
C -2.9217 1.1337 1.9251
H 2.9131 0.4163 -0.7786
S -4.2729 2.2653 1.9520
C 3.3324 -1.1012 -2.3107
O -0.7396 1.6381 -1.6464
H 4.3925 -1.0485 -2.1198
H 1.6042 -2.2767 -1.5677
H 0.8344 -0.2898 -2.9367
H 3.0620 -1.2897 -3.3389
C -1.7420 -0.6496 3.0138
H 0.7389 -0.5612 0.0304
C -2.7951 0.2560 2.9993
H 1.5102 1.3104 -2.7327
H -3.5080 0.2813 3.8113
C 2.4555 -1.6946 -1.2438
H -1.6359 -1.3347 3.8428
N 0.0069 0.1137 -0.1158
H -0.0083 -1.3939 1.9909
C -0.8261 -0.6850 1.9746
H -3.9909 2.8632 0.7909
C 1.2325 0.4061 -2.1930
C -0.9583 0.1974 0.8994
C 0.0676 0.7976 -1.2970
H -2.1011 1.7860 0.0359
C 2.4275 -0.2089 -1.5166
C -2.0093 1.1123 0.8708
H 2.9313 -2.0437 -0.3395
SMILES: O=C(CC1CC1)Nc1cccc(S)c1

18
C4H10O2Si2
H -2.9049 0.2989 2.2677
C -0.7756 0.7914 0.0424
H 1.0568 1.7052 -1.7000
H 1.4217 -1.8823 -2.2049
Si 1.0578 -0.5414 -2.6917
H -1.5976 -0.8411 3.3993
H 2.4306 0.7376 -1.1048
C 0.6067 0.3690 -0.0959
O -2.6605 0.6941 1.4224
Si -0.4448 -0.7002 2.4359
C -1.3799 0.3677 1.1716
H 0.5935 -0.0177 3.2196
O 1.1311 -0.3198 0.7882
H -0.3668 -0.5207 -3.0728
H -1.2614 1.3968 -0.7096
H 1.8836 -0.1858 -3.8598
H -0.1550 -2.0793 2.0200
C 1.3647 0.7275 -1.3275
SMILES: O=C(/C=C(/O)[SiH3])C[SiH3]

18
C4H10O2Si2
O 1.5842 -0.0894 -1.3427
H 0.0709 -2.4809 0.1730
H -2.0936 3.5093 0.1267
C 0.9915 -1.9056 0.0660
Si -2.4054 2.2345 -0.5411
H -1.2589 -0.3891 0.3065
H 2.0233 -2.9566 2.3815
C -0.5299 0.0811 -0.3361
H 0.7439 -0.9342 2.6321
H 2.9539 -0.8424 1.6796
H -3.2434 1.3895 0.3278
O 0.0533 1.9425 -1.6717
C 0.7274 -0.5961 -0.6077
Si 1.7221 -1.6425 1.7849
H 0.8428 1.3513 -1.7596
H 1.7086 -2.4704 -0.5284
H -3.0869 2.4955 -1.8199
C -0.8037 1.3033 -0.8707
SMILES: O=C(/C=C(\O)[SiH3])C[SiH3]